Conformers (calculated, isolated molecules, atoms numbered as in the SMILES, hydrogens last, ±0.1 kcal/mol)

**C=CC/C=C\[C@@H](OC=C)C1CC1**

| conformer | shape | relative energy (kcal/mol) |
| --- | --- | --- |
| 1 | C1-C2-C3-C4 122°; C2-C3-C4-C5 -122°; C4-C5-C6-O7 141°; C5-C6-O7-C8 -76°; C6-O7-C8-C9 2° | 0.00 |
| 2 | C1-C2-C3-C4 -11°; C2-C3-C4-C5 103°; C4-C5-C6-O7 124°; C5-C6-O7-C8 -68°; C6-O7-C8-C9 -173° | 0.74 |
| 3 | C1-C2-C3-C4 119°; C2-C3-C4-C5 108°; C4-C5-C6-O7 -41°; C5-C6-O7-C8 -74°; C6-O7-C8-C9 5° | 1.02 |
| 4 | C1-C2-C3-C4 -118°; C2-C3-C4-C5 -113°; C4-C5-C6-O7 145°; C5-C6-O7-C8 -157°; C6-O7-C8-C9 -1° | 1.08 |
| 5 | C1-C2-C3-C4 114°; C2-C3-C4-C5 124°; C4-C5-C6-O7 140°; C5-C6-O7-C8 -157°; C6-O7-C8-C9 -1° | 1.26 |

**C=CC/C=C\[C@@H](OC=C)OC(F)(F)F**

| conformer | shape | relative energy (kcal/mol) |
| --- | --- | --- |
| 1 | C1-C2-C3-C4 116°; C2-C3-C4-C5 120°; C4-C5-C6-O7 131°; C5-C6-O7-C8 -171°; C6-O7-C8-C9 -178° | 0.00 |
| 2 | C1-C2-C3-C4 -13°; C2-C3-C4-C5 113°; C4-C5-C6-O7 113°; C5-C6-O7-C8 -165°; C6-O7-C8-C9 -5° | 0.18 |
| 3 | C1-C2-C3-C4 -117°; C2-C3-C4-C5 -116°; C4-C5-C6-O7 131°; C5-C6-O7-C8 -170°; C6-O7-C8-C9 -175° | 0.24 |
| 4 | C1-C2-C3-C4 124°; C2-C3-C4-C5 -117°; C4-C5-C6-O7 133°; C5-C6-O7-C8 -170°; C6-O7-C8-C9 179° | 0.58 |

**C=CC/C=C\[C@@H](OC=C)SC**

| conformer | shape | relative energy (kcal/mol) |
| --- | --- | --- |
| 1 | C1-C2-C3-C4 -14°; C2-C3-C4-C5 110°; C4-C5-C6-O7 -43°; C5-C6-O7-C8 -77°; C6-O7-C8-C9 4° | 0.00 |
| 2 | C1-C2-C3-C4 115°; C2-C3-C4-C5 112°; C4-C5-C6-O7 156°; C5-C6-O7-C8 62°; C6-O7-C8-C9 -164° | 0.13 |
| 3 | C1-C2-C3-C4 10°; C2-C3-C4-C5 -95°; C4-C5-C6-O7 147°; C5-C6-O7-C8 63°; C6-O7-C8-C9 -165° | 0.35 |
| 4 | C1-C2-C3-C4 -12°; C2-C3-C4-C5 85°; C4-C5-C6-O7 105°; C5-C6-O7-C8 59°; C6-O7-C8-C9 -165° | 0.63 |
| 5 | C1-C2-C3-C4 -117°; C2-C3-C4-C5 -108°; C4-C5-C6-O7 140°; C5-C6-O7-C8 64°; C6-O7-C8-C9 -164° | 0.73 |

**C=CC/C=C/[C@@H](OC=C)c1ccncc1**

| conformer | shape | relative energy (kcal/mol) |
| --- | --- | --- |
| 1 | C1-C2-C3-C4 -116°; C2-C3-C4-C5 -115°; C4-C5-C6-O7 124°; C5-C6-O7-C8 -165°; C6-O7-C8-C9 -4° | 0.00 |
| 2 | C1-C2-C3-C4 118°; C2-C3-C4-C5 118°; C4-C5-C6-O7 123°; C5-C6-O7-C8 -165°; C6-O7-C8-C9 -4° | 0.08 |
| 3 | C1-C2-C3-C4 -117°; C2-C3-C4-C5 -116°; C4-C5-C6-O7 -126°; C5-C6-O7-C8 -162°; C6-O7-C8-C9 -4° | 0.09 |
| 4 | C1-C2-C3-C4 -11°; C2-C3-C4-C5 115°; C4-C5-C6-O7 120°; C5-C6-O7-C8 -165°; C6-O7-C8-C9 -4° | 0.21 |
| 5 | C1-C2-C3-C4 -118°; C2-C3-C4-C5 8°; C4-C5-C6-O7 129°; C5-C6-O7-C8 -78°; C6-O7-C8-C9 1° | 0.72 |

**C=CC/C=C\[C@@H](OC=C)c1ccncc1**

| conformer | shape | relative energy (kcal/mol) |
| --- | --- | --- |
| 1 | C1-C2-C3-C4 12°; C2-C3-C4-C5 -121°; C4-C5-C6-O7 136°; C5-C6-O7-C8 -78°; C6-O7-C8-C9 1° | 0.00 |
| 2 | C1-C2-C3-C4 -126°; C2-C3-C4-C5 102°; C4-C5-C6-O7 123°; C5-C6-O7-C8 -164°; C6-O7-C8-C9 -5° | 0.08 |
| 3 | C1-C2-C3-C4 116°; C2-C3-C4-C5 108°; C4-C5-C6-O7 159°; C5-C6-O7-C8 -75°; C6-O7-C8-C9 3° | 1.50 |
| 4 | C1-C2-C3-C4 132°; C2-C3-C4-C5 -31°; C4-C5-C6-O7 138°; C5-C6-O7-C8 -165°; C6-O7-C8-C9 -3° | 1.57 |
| 5 | C1-C2-C3-C4 119°; C2-C3-C4-C5 111°; C4-C5-C6-O7 136°; C5-C6-O7-C8 -170°; C6-O7-C8-C9 -174° | 1.78 |

**C=CC/C=C/[C@@H]([SiH3])OC=C**

| conformer | shape | relative energy (kcal/mol) |
| --- | --- | --- |
| 1 | C1-C2-C3-C4 -8°; C2-C3-C4-C5 116°; C4-C5-C6-Si7 -105°; C5-C6-O8-C9 79°; C6-O8-C9-C10 -5° | 0.00 |
| 2 | C1-C2-C3-C4 -11°; C2-C3-C4-C5 114°; C4-C5-C6-Si7 98°; C5-C6-O8-C9 75°; C6-O8-C9-C10 -1° | 0.52 |
| 3 | C1-C2-C3-C4 118°; C2-C3-C4-C5 116°; C4-C5-C6-Si7 99°; C5-C6-O8-C9 75°; C6-O8-C9-C10 -1° | 0.54 |
| 4 | C1-C2-C3-C4 117°; C2-C3-C4-C5 -12°; C4-C5-C6-Si7 98°; C5-C6-O8-C9 74°; C6-O8-C9-C10 0° | 0.71 |
| 5 | C1-C2-C3-C4 117°; C2-C3-C4-C5 115°; C4-C5-C6-Si7 -113°; C5-C6-O8-C9 158°; C6-O8-C9-C10 1° | 1.67 |